## Calculated bond dissociation enthalpies (gas phase, 298.15 K, ±1.9 kJ/mol)

### CC(C)(C)CSCCO

bond,radicals formed,bond dissociation enthalpy (kJ/mol)
O-H,CC(C)(C)CSCC[O] + [H],447
C-H,[CH2]C(C)(C)CSCCO + [H],428
C-O,[CH2]CSCC(C)(C)C + [OH],398
C-H,CC(C)(C)CS[CH]CO + [H],393
C-H,CC(C)(C)[CH]SCCO + [H],390
C-H,CC(C)(C)CSC[CH]O + [H],390
C-C,[CH3] + C[C](C)CSCCO,357
C-C,[CH2]SCC(C)(C)C + [CH2]O,337
C-C,C[C](C)C + [CH2]SCCO,333
C-S,CC(C)(C)C[S] + [CH2]CO,312
C-S,[CH2]C(C)(C)C + OCC[S],311

### CC(C)(C)CSCCl

bond,radicals formed,bond dissociation enthalpy (kJ/mol)
C-H,[CH2]C(C)(C)CSCCl + [H],427
C-H,CC(C)(C)[CH]SCCl + [H],394
C-H,CC(C)(C)CS[CH]Cl + [H],385
C-C,[CH3] + C[C](C)CSCCl,356
C-C,C[C](C)C + [CH2]SCCl,338
C-Cl,[CH2]SCC(C)(C)C + [Cl],318
C-S,[CH2]C(C)(C)C + [S]CCl,317
C-S,CC(C)(C)C[S] + [CH2]Cl,295

### CC(C)(C)CSCS

bond,radicals formed,bond dissociation enthalpy (kJ/mol)
C-H,[CH2]C(C)(C)CSCS + [H],427
C-H,CC(C)(C)[CH]SCS + [H],393
C-H,CC(C)(C)CS[CH]S + [H],376
S-H,CC(C)(C)CSC[S] + [H],361
C-C,[CH3] + C[C](C)CSCS,358
C-C,C[C](C)C + [CH2]SCS,336
C-S,[CH2]C(C)(C)C + [S]CS,314
C-S,[CH2]SCC(C)(C)C + [SH],281
C-S,CC(C)(C)C[S] + [CH2]S,279

### CC(C)CSCBr

bond,radicals formed,bond dissociation enthalpy (kJ/mol)
C-H,[CH2]C(C)CSCBr + [H],427
C-H,C[C](C)CSCBr + [H],398
C-H,CC(C)[CH]SCBr + [H],396
C-H,CC(C)CS[CH]Br + [H],387
C-C,[CH3] + C[CH]CSCBr,364
C-C,C[CH]C + [CH2]SCBr,345
C-S,[CH2]C(C)C + [S]CBr,319
C-S,CC(C)C[S] + [CH2]Br,305
C-Br,[CH2]SCC(C)C + [Br],262